Calculated acidities (isolated molecules, 298.15 K, machine-learned potential, ±2 kJ/mol)

**CS(=O)N1CC1O**

ion formed: atom | deprotonation enthalpy (kJ/mol)
[CH2-]S(=O)N1CC1O: C | 1536.1

**Cc1ccc(CC(CO)c2cccs2)cc1**

Cc1ccc(CC(C[O-])c2cccs2)cc1: O | 1520.4

**C#Cc1cc(F)cc(NC(C)=O)c1**

C#Cc1cc(F)cc([N-]C(C)=O)c1: N | 1425.6
C#Cc1cc(F)cc(NC([CH2-])=O)c1: C | 1509.8
[C-]#Cc1cc(F)cc(NC(C)=O)c1: C | 1526.3

**COC(=O)CC(=O)C=CCc1ccccc1**

COC(=O)[CH-]C(=O)C=CCc1ccccc1: C | 1421.1

**CC(=O)Oc1coc(Cl)n1**

[CH2-]C(=O)Oc1coc(Cl)n1: C | 1490.1

**O=C(CS)OC(=O)Cc1ccc(F)cc1**

O=C(C[S-])OC(=O)Cc1ccc(F)cc1: S | 1384.9
O=C([CH-]c1ccc(F)cc1)OC(=O)CS: C | 1389.7
O=C([CH-]S)OC(=O)Cc1ccc(F)cc1: C | 1418.4

**COC1NC1C(=O)O**

COC1NC1C(=O)[O-]: O | 1405.8
COC1[N-]C1C(=O)O: N | 1482.2
COC1N[C-]1C(=O)O: C | 1559.2

**N#CCc1ncccc1CN**

N#C[CH-]c1ncccc1CN: C | 1445.4
N#CCc1ncccc1C[NH-]: N | 1574.4

**NC(=O)c1ccc(C=O)cc1**

[NH-]C(=O)c1ccc(C=O)cc1: N | 1449.8

**C1CC2CCNCC23CNCC3C1**

C1CC2CC[N-]CC23CNCC3C1: N | 1612.5
C1CC2CCNCC23C[N-]CC3C1: N | 1624.5